# Isomers of C9H12O2 (computed, isolated molecules, 298.15 K, from a machine-learned potential, ±0.2 kcal/mol)

| isomer | ΔH relative to the lowest isomer listed (kcal/mol) |
| --- | --- |
| C=CCC(=O)/C=C/CC(C)=O | 0.0 |
| C=CCC(=O)/C=C\CC(C)=O | 0.5 |